## Computed bond dissociation enthalpies (isolated molecules, 298.15 K, some bonds left out, machine-learned potential, ±2 kJ/mol)

### CNC1(C)CCC([N+](=O)[O-])CC1C=O

| bond | radicals formed | bond dissociation enthalpy (kJ/mol) |
| --- | --- | --- |
| C-N | [CH3] (methyl radical) + CC1([NH])CCC([N+](=O)[O-])CC1C=O | 340 |
| C-N | C[NH] + C[C]1CCC([N+](=O)[O-])CC1C=O | 337 |
| C-C | CN[C]1CCC([N+](=O)[O-])CC1C=O + [CH3] (methyl radical) | 337 |
| C-C | CNC1(C)[CH]CC([N+](=O)[O-])CC1 + [CH]=O (formyl radical) | 342 |
| C-H | [CH2]NC1(C)CCC([N+](=O)[O-])CC1C=O + [H] (hydrogen atom) | 386 |
| N-H | C[N]C1(C)CCC([N+](=O)[O-])CC1C=O + [H] (hydrogen atom) | 400 |
| C-H | [CH2]C1(NC)CCC([N+](=O)[O-])CC1C=O + [H] (hydrogen atom) | 427 |
| C-H | CNC1(C)[CH]CC([N+](=O)[O-])CC1C=O + [H] (hydrogen atom) | 417 |
| C-H | CNC1(C)C[CH]C([N+](=O)[O-])CC1C=O + [H] (hydrogen atom) | 419 |
| C-H | CNC1(C)CCC([N+](=O)[O-])[CH]C1C=O + [H] (hydrogen atom) | 417 |
| C-H | CNC1(C)CCC([N+](=O)[O-])C[C]1C=O + [H] (hydrogen atom) | 383 |
| C-H | CNC1(C)CCC([N+](=O)[O-])CC1[C]=O + [H] (hydrogen atom) | 374 |

### CNC1(C)CCCO1

| bond | radicals formed | bond dissociation enthalpy (kJ/mol) |
| --- | --- | --- |
| C-N | [CH3] (methyl radical) + CC1([NH])CCCO1 | 346 |
| C-N | C[NH] + C[C]1CCCO1 | 347 |
| C-C | CN[C]1CCCO1 + [CH3] (methyl radical) | 358 |
| C-H | [CH2]NC1(C)CCCO1 + [H] (hydrogen atom) | 395 |
| N-H | C[N]C1(C)CCCO1 + [H] (hydrogen atom) | 403 |
| C-H | [CH2]C1(NC)CCCO1 + [H] (hydrogen atom) | 431 |
| C-H | CNC1(C)[CH]CCO1 + [H] (hydrogen atom) | 412 |
| C-H | CNC1(C)C[CH]CO1 + [H] (hydrogen atom) | 410 |
| C-H | CNC1(C)CC[CH]O1 + [H] (hydrogen atom) | 391 |

### CNC1(C)ONCC1Br

| bond | radicals formed | bond dissociation enthalpy (kJ/mol) |
| --- | --- | --- |
| C-N | [CH3] (methyl radical) + CC1([NH])ONCC1Br | 349 |
| C-Br | CNC1(C)[CH]CNO1 + [Br] (bromine atom) | 293 |
| C-H | [CH2]NC1(C)ONCC1Br + [H] (hydrogen atom) | 400 |
| N-H | C[N]C1(C)ONCC1Br + [H] (hydrogen atom) | 404 |
| C-H | [CH2]C1(NC)ONCC1Br + [H] (hydrogen atom) | 431 |
| N-H | CNC1(C)O[N]CC1Br + [H] (hydrogen atom) | 339 |
| C-H | CNC1(C)ONC[C]1Br + [H] (hydrogen atom) | 410 |

### CNC1(C=Cc2ccccc2[N+](=O)[O-])OCCC1NCO

| bond | radicals formed | bond dissociation enthalpy (kJ/mol) |
| --- | --- | --- |
| C-N | [CH3] (methyl radical) + [NH]C1(C=Cc2ccccc2[N+](=O)[O-])OCCC1NCO | 351 |
| C-N | C[NH] + O=[N+]([O-])c1ccccc1C=C[C]1OCCC1NCO | 261 |
| C-C | CN[C]1OCCC1NCO + [CH]=Cc1ccccc1[N+](=O)[O-] | 404 |
| C-C | [CH]=CC1(NC)OCCC1NCO + O=[N+]([O-])c1[c]cccc1 | 491 |
| C-N | CNC1(C=Cc2ccccc2[N+](=O)[O-])[CH]CCO1 + [NH]CO | 346 |
| C-N | CNC1(C=Cc2ccccc2[N+](=O)[O-])OCCC1[NH] + [CH2]O | 357 |
| C-O | [CH2]NC1CCOC1(C=Cc1ccccc1[N+](=O)[O-])NC + [OH] (hydroxyl radical) | 384 |
| C-H | [CH2]NC1(C=Cc2ccccc2[N+](=O)[O-])OCCC1NCO + [H] (hydrogen atom) | 401 |
| N-H | C[N]C1(C=Cc2ccccc2[N+](=O)[O-])OCCC1NCO + [H] (hydrogen atom) | 402 |
| C-H | CNC1([C]=Cc2ccccc2[N+](=O)[O-])OCCC1NCO + [H] (hydrogen atom) | 460 |
| C-H | CNC1(C=[C]c2ccccc2[N+](=O)[O-])OCCC1NCO + [H] (hydrogen atom) | 424 |
| C-H | CNC1(C=Cc2[c]cccc2[N+](=O)[O-])OCCC1NCO + [H] (hydrogen atom) | 473 |
| C-H | CNC1(C=Cc2c[c]ccc2[N+](=O)[O-])OCCC1NCO + [H] (hydrogen atom) | 473 |
| C-H | CNC1(C=Cc2cc[c]cc2[N+](=O)[O-])OCCC1NCO + [H] (hydrogen atom) | 476 |
| C-H | CNC1(C=Cc2ccc[c]c2[N+](=O)[O-])OCCC1NCO + [H] (hydrogen atom) | 482 |
| C-H | CNC1(C=Cc2ccccc2[N+](=O)[O-])O[CH]CC1NCO + [H] (hydrogen atom) | 392 |
| C-H | CNC1(C=Cc2ccccc2[N+](=O)[O-])OC[CH]C1NCO + [H] (hydrogen atom) | 409 |
| C-H | CNC1(C=Cc2ccccc2[N+](=O)[O-])OCC[C]1NCO + [H] (hydrogen atom) | 378 |
| N-H | CNC1(C=Cc2ccccc2[N+](=O)[O-])OCCC1[N]CO + [H] (hydrogen atom) | 413 |
| C-H | CNC1(C=Cc2ccccc2[N+](=O)[O-])OCCC1N[CH]O + [H] (hydrogen atom) | 395 |
| O-H | CNC1(C=Cc2ccccc2[N+](=O)[O-])OCCC1NC[O] + [H] (hydrogen atom) | 442 |